## Isomers, calculated (isolated molecules, 298.15 K)

### C10H18O (±0.2 kcal/mol)

isomer	relative enthalpy (kcal/mol)
C=C[C@H](CC)OC/C=C/CC	0.0
C=C[C@H](CC)OC/C=C\CC	2.0

### C4H12N2Si (±0.17 kcal/mol)

isomer	relative enthalpy (kcal/mol)
CN(C)/C=N/C[SiH3]	0.0
CN(C)/C=N\C[SiH3]	8.0

### C6H10O3 (±0.19 kcal/mol)

isomer	relative enthalpy (kcal/mol)
O=C[C@H]1CO[C@@H](CO)C1	0.0
O=C[C@H]1CO[C@H](CO)C1	0.8

### C11H16O3S (±0.2 kcal/mol)

isomer	relative enthalpy (kcal/mol)
COc1ccc(C[C@H](O)[C@@H](O)SC)cc1	0.0
COc1ccc(C[C@H](O)[C@H](O)SC)cc1	0.3

### C8H13NO (±0.5 kcal/mol)

isomer	relative enthalpy (kcal/mol)
C=C[C@H]1CC[C@@H](C(N)=O)C1	0.0
C=CC[C@H]1CC[C@@H]1C(N)=O	16.8
N#CC[C@H]1CC[C@@H]1CCO	24.6

### C11H12BFO2 (±0.2 kcal/mol)

isomer	relative enthalpy (kcal/mol)
OB(O)/C=C(\c1ccc(F)cc1)C1CC1	0.0
OB(O)/C=C(/c1ccc(F)cc1)C1CC1	1.7

### C13H14O (±0.2 kcal/mol)

isomer	relative enthalpy (kcal/mol)
C=CCc1cccc(/C=C/[C@H]2CO2)c1	0.0
C=CCc1cccc(/C=C\[C@H]2CO2)c1	1.3

### C7H11NO3S (±0.5 kcal/mol)

isomer	relative enthalpy (kcal/mol)
CS[C@H]1C[C@@H](NC(C)=O)OC1=O	0.0
CS(=O)(=O)C[C@H](N)c1ccco1	40.5
CC(C)c1cc(S(C)(=O)=O)on1	62.7
CCOc1noc(SC)c1OC	80.2